## Conformers (calculated, isolated molecules, atoms numbered as in the SMILES, hydrogens last, machine-learned potential, ±0.4 kJ/mol)

### COc1ccc(/C=C/[C@@H]2C[C@H]2OC(C)=O)cc1

| conformer | shape | relative energy (kJ/mol) |
| --- | --- | --- |
| 1 | C1-O2-C3-C4 -179°; C5-C6-C7-C8 -12°; C7-C8-C9-C10 -21°; C10-C11-O12-C13 154°; C11-O12-C13-C14 178° | 0.0 |
| 2 | C1-O2-C3-C4 180°; C5-C6-C7-C8 9°; C7-C8-C9-C10 108°; C10-C11-O12-C13 164°; C11-O12-C13-C14 -177° | 0.6 |
| 3 | C1-O2-C3-C4 0°; C5-C6-C7-C8 12°; C7-C8-C9-C10 107°; C10-C11-O12-C13 163°; C11-O12-C13-C14 -179° | 1.5 |
| 4 | C1-O2-C3-C4 -180°; C5-C6-C7-C8 170°; C7-C8-C9-C10 -20°; C10-C11-O12-C13 -90°; C11-O12-C13-C14 180° | 3.3 |

### COc1ccc(/C=C\[C@@H]2C[C@@H]2OC(C)=O)cc1

| conformer | shape | relative energy (kJ/mol) |
| --- | --- | --- |
| 1 | C1-O2-C3-C4 0°; C5-C6-C7-C8 141°; C7-C8-C9-C10 -167°; C10-C11-O12-C13 -157°; C11-O12-C13-C14 175° | 0.0 |
| 2 | C1-O2-C3-C4 178°; C5-C6-C7-C8 -158°; C7-C8-C9-C10 128°; C10-C11-O12-C13 159°; C11-O12-C13-C14 171° | 5.7 |
| 3 | C1-O2-C3-C4 179°; C5-C6-C7-C8 143°; C7-C8-C9-C10 -161°; C10-C11-O12-C13 95°; C11-O12-C13-C14 -178° | 8.5 |
| 4 | C1-O2-C3-C4 -180°; C5-C6-C7-C8 -35°; C7-C8-C9-C10 -168°; C10-C11-O12-C13 95°; C11-O12-C13-C14 -180° | 8.8 |
| 5 | C1-O2-C3-C4 -178°; C5-C6-C7-C8 36°; C7-C8-C9-C10 131°; C10-C11-O12-C13 167°; C11-O12-C13-C14 179° | 10.4 |

### COc1ccc(/C=C\[C@@H]2C[C@H]2OC(C)=O)cc1

| conformer | shape | relative energy (kJ/mol) |
| --- | --- | --- |
| 1 | C1-O2-C3-C4 179°; C5-C6-C7-C8 139°; C7-C8-C9-C10 -160°; C10-C11-O12-C13 156°; C11-O12-C13-C14 -179° | 0.0 |
| 2 | C1-O2-C3-C4 1°; C5-C6-C7-C8 -149°; C7-C8-C9-C10 117°; C10-C11-O12-C13 -98°; C11-O12-C13-C14 -178° | 6.5 |
| 3 | C1-O2-C3-C4 2°; C5-C6-C7-C8 -148°; C7-C8-C9-C10 117°; C10-C11-O12-C13 -100°; C11-O12-C13-C14 -179° | 6.6 |
| 4 | C1-O2-C3-C4 -1°; C5-C6-C7-C8 148°; C7-C8-C9-C10 -45°; C10-C11-O12-C13 155°; C11-O12-C13-C14 180° | 6.7 |
| 5 | C1-O2-C3-C4 1°; C5-C6-C7-C8 -35°; C7-C8-C9-C10 -45°; C10-C11-O12-C13 155°; C11-O12-C13-C14 -179° | 6.9 |

### COc1ccc(/C=C/[C@@H]2C[C@H]2[SiH3])cc1

| conformer | shape | relative energy (kJ/mol) |
| --- | --- | --- |
| 1 | C1-O2-C3-C4 0°; C5-C6-C7-C8 10°; C7-C8-C9-C10 -147° | 0.0 |
| 2 | C1-O2-C3-C4 180°; C5-C6-C7-C8 -6°; C7-C8-C9-C10 -23° | 4.7 |
| 3 | C1-O2-C3-C4 179°; C5-C6-C7-C8 -12°; C7-C8-C9-C10 88° | 5.1 |
| 4 | C1-O2-C3-C4 180°; C5-C6-C7-C8 175°; C7-C8-C9-C10 91° | 5.7 |

### COc1ccc(/C=C\[C@@H]2C[C@@H]2[SiH3])cc1

| conformer | shape | relative energy (kJ/mol) |
| --- | --- | --- |
| 1 | C1-O2-C3-C4 179°; C5-C6-C7-C8 147°; C7-C8-C9-C10 -172° | 0.0 |
| 2 | C1-O2-C3-C4 -180°; C5-C6-C7-C8 -37°; C7-C8-C9-C10 -167° | 0.1 |
| 3 | C1-O2-C3-C4 -1°; C5-C6-C7-C8 -37°; C7-C8-C9-C10 -166° | 0.1 |
| 4 | C1-O2-C3-C4 -179°; C5-C6-C7-C8 29°; C7-C8-C9-C10 133° | 3.9 |
| 5 | C1-O2-C3-C4 180°; C5-C6-C7-C8 147°; C7-C8-C9-C10 -45° | 5.7 |

### COc1ccc(/C=C/[C@@H]2C[C@@H]2c2ccco2)cc1

| conformer | shape | relative energy (kJ/mol) |
| --- | --- | --- |
| 1 | C1-O2-C3-C4 179°; C5-C6-C7-C8 11°; C7-C8-C9-C10 -144°; C10-C11-C12-C13 21° | 0.0 |
| 2 | C1-O2-C3-C4 -180°; C5-C6-C7-C8 16°; C7-C8-C9-C10 -142°; C10-C11-C12-C13 20° | 0.1 |
| 3 | C1-O2-C3-C4 0°; C5-C6-C7-C8 -11°; C7-C8-C9-C10 -145°; C10-C11-C12-C13 22° | 1.3 |
| 4 | C1-O2-C3-C4 0°; C5-C6-C7-C8 13°; C7-C8-C9-C10 -149°; C10-C11-C12-C13 -119° | 4.2 |
| 5 | C1-O2-C3-C4 -180°; C5-C6-C7-C8 160°; C7-C8-C9-C10 -20°; C10-C11-C12-C13 24° | 5.0 |